Conformers, calculated (gas phase, atoms numbered as in the SMILES, hydrogens last, ±0.4 kJ/mol):

**C=C/C=C(\C(=O)C#N)c1ccc(C(F)(F)F)cc1**

conformer: shape, ΔE (kJ/mol)
1: C1-C2-C3-C4 -179°; C3-C4-C5-O6 24°; C3-C4-C9-C10 -134°; C11-C12-C13-F14 52°, 0.00
2: C1-C2-C3-C4 179°; C3-C4-C5-O6 168°; C3-C4-C9-C10 -45°; C11-C12-C13-F14 -43°, 4.44
3: C1-C2-C3-C4 180°; C3-C4-C5-O6 -1°; C3-C4-C9-C10 92°; C11-C12-C13-F14 31°, 4.87
4: C1-C2-C3-C4 41°; C3-C4-C5-O6 -132°; C3-C4-C9-C10 138°; C11-C12-C13-F14 132°, 17.25
5: C1-C2-C3-C4 -42°; C3-C4-C5-O6 135°; C3-C4-C9-C10 43°; C11-C12-C13-F14 41°, 17.26

**C=CC(F)(F)c1cccc(N)c1**

1: C1-C2-C3-F4 124°; C2-C3-C6-C7 89°; C9-C10-N11-H19 156°, 0.00
2: C1-C2-C3-F4 6°; C2-C3-C6-C7 85°; C9-C10-N11-H19 156°, 2.46
3: C1-C2-C3-F4 122°; C2-C3-C6-C7 -92°; C9-C10-N11-H19 -27°, 2.52

**CO[C@@H]1[C@@H](C#N)[C@H](OC(F)(F)F)C[C@@H]2CNC[C@H](C=O)[C@H]21**

1: C1-O2-C3-C4 -108°; C4-C7-O8-C9 139°; C7-O8-C9-F10 59°; C17-C18-C19-O20 105°; O2 on C3 equatorial; C5 on C4 equatorial; O8 on C7 equatorial; C15 on C14 equatorial; C18 on C21 equatorial; C13 on C14 equatorial; C19 on C18 equatorial; C3 on C21 equatorial, 0.00
2: C1-O2-C3-C4 -108°; C4-C7-O8-C9 138°; C7-O8-C9-F10 58°; C17-C18-C19-O20 105°; O2 on C3 equatorial; C5 on C4 equatorial; O8 on C7 equatorial; C15 on C14 equatorial; C18 on C21 equatorial; C13 on C14 equatorial; C19 on C18 equatorial; C3 on C21 equatorial, 1.51
3: C1-O2-C3-C4 -108°; C4-C7-O8-C9 168°; C7-O8-C9-F10 77°; C17-C18-C19-O20 104°; O2 on C3 equatorial; C5 on C4 equatorial; O8 on C7 equatorial; C15 on C14 equatorial; C18 on C21 equatorial; C13 on C14 equatorial; C19 on C18 equatorial; C3 on C21 equatorial, 3.20
4: C1-O2-C3-C4 -103°; C4-C7-O8-C9 139°; C7-O8-C9-F10 -61°; C17-C18-C19-O20 -50°; O2 on C3 equatorial; C5 on C4 equatorial; O8 on C7 equatorial; C15 on C14 equatorial; C18 on C21 equatorial; C13 on C14 equatorial; C19 on C18 equatorial; C3 on C21 equatorial, 7.64
5: C1-O2-C3-C4 -108°; C4-C7-O8-C9 -84°; C7-O8-C9-F10 167°; C17-C18-C19-O20 104°; O2 on C3 equatorial; C5 on C4 equatorial; O8 on C7 equatorial; C15 on C14 equatorial; C18 on C21 equatorial; C13 on C14 equatorial; C19 on C18 equatorial; C3 on C21 equatorial, 11.08

**OC[C@@H](/C=N/O)c1cnc(OC(F)(F)F)nn1**

1: H18-O1-C2-C3 70°; O1-C2-C3-C4 -64°; C2-C3-C4-N5 9°; C4-N5-O6-H23 179°; C2-C3-C7-C8 -74°; hydrogen bond O1-H···N5 2.18 Å, 0.00
2: H18-O1-C2-C3 -72°; O1-C2-C3-C4 -58°; C2-C3-C4-N5 -133°; C4-N5-O6-H23 -178°; C2-C3-C7-C8 172°; hydrogen bond O1-H···N17 2.15 Å, 1.04
3: H18-O1-C2-C3 74°; O1-C2-C3-C4 176°; C2-C3-C4-N5 -125°; C4-N5-O6-H23 -179°; C2-C3-C7-C8 178°; hydrogen bond O1-H···N17 2.19 Å, 2.42
4: H18-O1-C2-C3 -175°; O1-C2-C3-C4 61°; C2-C3-C4-N5 126°; C4-N5-O6-H23 179°; C2-C3-C7-C8 167°, 9.55

**OC[C@@H](/C=N\O)c1cnc(OC(F)(F)F)nn1**

1: H18-O1-C2-C3 -70°; O1-C2-C3-C4 -56°; C2-C3-C4-N5 -144°; C4-N5-O6-H23 176°; C2-C3-C7-C8 168°; hydrogen bond O1-H···N17 2.14 Å, 0.00
2: H18-O1-C2-C3 -64°; O1-C2-C3-C4 -53°; C2-C3-C4-N5 -151°; C4-N5-O6-H23 177°; C2-C3-C7-C8 152°; hydrogen bond O1-H···N17 2.09 Å, 0.41
3: H18-O1-C2-C3 -70°; O1-C2-C3-C4 -56°; C2-C3-C4-N5 -145°; C4-N5-O6-H23 176°; C2-C3-C7-C8 166°; hydrogen bond O1-H···N17 2.12 Å, 1.52
4: H18-O1-C2-C3 -63°; O1-C2-C3-C4 -52°; C2-C3-C4-N5 -153°; C4-N5-O6-H23 178°; C2-C3-C7-C8 148°; hydrogen bond O1-H···N17 2.09 Å, 1.87
5: H18-O1-C2-C3 -174°; O1-C2-C3-C4 62°; C2-C3-C4-N5 -165°; C4-N5-O6-H23 179°; C2-C3-C7-C8 133°, 11.45

**CC(=O)CC(=N)c1ccc(N)cc1**

1: C1-C2-C4-C5 -79°; C2-C4-C5-N6 87°; C4-C5-C7-C8 -156°; C9-C10-N11-H22 -160°, 0.00
2: C1-C2-C4-C5 47°; C2-C4-C5-N6 -112°; C4-C5-C7-C8 -175°; C9-C10-N11-H22 -27°, 0.67
3: C1-C2-C4-C5 -48°; C2-C4-C5-N6 111°; C4-C5-C7-C8 -3°; C9-C10-N11-H22 158°, 0.70
4: C1-C2-C4-C5 49°; C2-C4-C5-N6 -120°; C4-C5-C7-C8 17°; C9-C10-N11-H22 -158°, 1.64